Calculated geometry (gas phase, Å, at the energy minimum)

**N/C=C/C=C/F, C4H6FN**

Rotational constants (GHz): 29.552, 1.201, 1.156

12
N/C=C/C=C/F
H 1.5822 -1.4519 -2.4544
C 0.0370 -0.2522 0.1245
H -0.0640 -1.1452 0.7317
H 1.2233 -2.2740 -1.0519
C -1.3336 1.0233 1.6967
C 0.7629 -0.2968 -1.0036
H -1.5146 0.2113 2.3848
C -0.6146 0.9581 0.5785
H 0.8717 0.5925 -1.6117
F -1.9262 2.1700 2.0794
H -0.5152 1.8562 -0.0189
N 1.4911 -1.3913 -1.4551

**N/C=C/C=C\F, C4H6FN**

Rotational constants (GHz): 12.963, 1.498, 1.345

12
N/C=C/C=C\F
H 1.8715 2.0580 1.6850
C -0.0099 -0.1340 0.2183
N 1.5959 1.1005 1.5555
C -1.5307 -1.3481 -1.2968
H -0.3037 -0.7496 1.0593
H -1.9976 -1.5588 -2.2448
C 0.9016 0.8387 0.3837
H 1.1907 0.7065 2.3882
C -0.6203 -0.4041 -1.0643
H 1.1978 1.4533 -0.4573
H -0.3311 0.1974 -1.9161
F -1.9641 -2.1599 -0.3107

**N/C=C\C=C/F, C4H6FN**

Rotational constants (GHz): 13.292, 1.616, 1.444

12
N/C=C\C=C/F
C -0.4972 -2.2061 0.0581
H -1.3766 -0.4245 -0.4017
H -0.0026 2.9660 -0.6892
H -0.9840 1.6381 -0.8935
H 1.5022 -0.5282 0.8201
C 0.6951 1.2896 0.2100
F 0.5571 -2.9023 0.5189
H 1.5635 1.8336 0.5533
C 0.6503 -0.0459 0.3670
H -1.3247 -2.8389 -0.2193
N -0.3143 2.0948 -0.2987
C -0.4686 -0.8762 -0.0248

**N/C=C/C=C/Oc1ccccc1, C10H11NO**

Rotational constants (GHz): 3.842, 0.307, 0.288

23
N/C=C/C=C/Oc1ccccc1
C 2.0181 -1.9736 -3.2623
H 3.8534 -2.5738 -2.3188
C 2.5936 -1.5020 -0.9665
C -0.5076 1.0034 1.4945
H -4.1145 1.8952 3.1242
H -2.6092 0.4958 1.7608
N -3.4601 2.6604 3.1184
C 2.9094 -2.0622 -2.1950
H 0.2607 1.7306 1.7292
C 1.3775 -0.8436 -0.8040
O 1.1467 -0.2904 0.4274
H -0.8617 -0.8421 0.4788
H -3.4975 3.1844 3.9755
H 0.1177 -1.2241 -3.9140
C -0.1635 -0.0673 0.7739
C 0.4830 -0.7363 -1.8631
H 3.2696 -1.5637 -0.1261
H -1.4241 3.0690 2.9273
C 0.8112 -1.3102 -3.0895
C -1.8474 1.2343 1.9889
H 2.2660 -2.4132 -4.2172
H -0.4442 -0.1961 -1.7404
C -2.1771 2.3254 2.6981